# Acidities (calculated, isolated molecules, 298.15 K, from a machine-learned potential, ±0.02 eV)

## NC[SiH2]OC[N+](=O)[O-]

{"ion_formed": "NC[SiH2]O[CH-][N+](=O)[O-]", "atom": "C", "deprotonation_enthalpy_ev": 15.148}

## Nc1ccc([SiH2]OCCc2ccccc2)cc1

{"ion_formed": "[NH-]c1ccc([SiH2]OCCc2ccccc2)cc1", "atom": "N", "deprotonation_enthalpy_ev": 15.499}

## O=C(O)CCO[SiH2]CF

{"ion_formed": "O=C(O)[CH-]CO[SiH2]CF", "atom": "C", "deprotonation_enthalpy_ev": 15.160}

## O=C(O)CCO[SiH2]c1ccc(Cl)cc1

{"ion_formed": "O=C([O-])CCO[SiH2]c1ccc(Cl)cc1", "atom": "O", "deprotonation_enthalpy_ev": 14.601}
{"ion_formed": "O=C(O)[CH-]CO[SiH2]c1ccc(Cl)cc1", "atom": "C", "deprotonation_enthalpy_ev": 15.246}

## O=C(O)CCO[SiH3]

{"ion_formed": "O=C([O-])CCO[SiH3]", "atom": "O", "deprotonation_enthalpy_ev": 14.795}
{"ion_formed": "O=C(O)[CH-]CO[SiH3]", "atom": "C", "deprotonation_enthalpy_ev": 15.461}

## O=C(O)CO[SiH3]

{"ion_formed": "O=C(O)[CH-]O[SiH3]", "atom": "C", "deprotonation_enthalpy_ev": 15.713}

## O=C(O)C[SiH2]OCCCO

{"ion_formed": "O=C([O-])C[SiH2]OCCCO", "atom": "O", "deprotonation_enthalpy_ev": 14.322}
{"ion_formed": "O=C(O)[CH-][SiH2]OCCCO", "atom": "C", "deprotonation_enthalpy_ev": 14.875}

## O=C(O)[SiH2]OCS

{"ion_formed": "O=C(O)[SiH2]OC[S-]", "atom": "S", "deprotonation_enthalpy_ev": 14.018}
{"ion_formed": "O=C([O-])[SiH2]OCS", "atom": "O", "deprotonation_enthalpy_ev": 14.230}